## Conformers of Cc1cc(S(C)(=O)=O)ccc1CN, computed (isolated molecules, atoms numbered as in the SMILES, hydrogens last, ±0.1 kcal/mol)

| conformer | shape | ΔE (kcal/mol) |
| --- | --- | --- |
| 1 | C3-C4-S5-C6 87°; C10-C11-C12-N13 -106°; C11-C12-N13-H25 -180° | 0.00 |
| 2 | C3-C4-S5-C6 91°; C10-C11-C12-N13 -93°; C11-C12-N13-H25 -59° | 0.63 |
| 3 | C3-C4-S5-C6 -88°; C10-C11-C12-N13 -94°; C11-C12-N13-H25 58° | 0.72 |
| 4 | C3-C4-S5-C6 -93°; C10-C11-C12-N13 -81°; C11-C12-N13-H25 -177° | 1.38 |
| 5 | C3-C4-S5-C6 91°; C10-C11-C12-N13 -80°; C11-C12-N13-H25 -175° | 1.45 |